## Geometry, computed (isolated molecules, Å, at the energy minimum)

### N#CC/C=C\[C@@H]1C[C@@H]1c1ccco1, C11H11NO

24
N#CC/C=C\[C@@H]1C[C@@H]1c1ccco1 C11H11NO
H 2.027 0.671 1.689
H 1.264 -1.601 0.773
H 2.242 0.891 -0.727
H -2.572 0.455 -3.022
C -0.145 0.406 1.761
O 0.044 -0.673 -1.426
C 1.113 0.946 1.178
C -0.298 -2.950 0.524
C 0.137 0.668 -1.187
C 1.253 1.086 -0.334
C 1.103 2.300 0.533
C -0.451 -0.890 1.849
C -0.889 1.318 -1.791
C -1.066 -0.868 -2.189
H -1.390 -1.186 2.296
C -1.676 0.314 -2.445
H 0.149 2.807 0.499
H 1.961 2.940 0.659
H -1.062 2.379 -1.775
H -0.859 1.123 2.147
N -0.896 -3.693 -0.130
H -1.284 -1.889 -2.441
C 0.439 -2.000 1.359
H 0.857 -2.555 2.201

Rotational constants (GHz): 1.026, 0.828, 0.525

### CS[C@@H]1CN[C@@H]2NCCCN[C@H]21, C8H17N3S

29
CS[C@@H]1CN[C@@H]2NCCCN[C@H]21 C8H17N3S
C -0.804 -1.224 -0.094
C -0.121 1.651 -1.478
N -0.228 -2.378 0.567
H 2.642 2.424 2.918
N -0.212 1.220 -0.083
H -2.338 0.089 -1.815
H -1.746 -0.875 0.367
C 0.506 -1.928 1.761
H 1.515 -2.343 1.754
H 0.933 2.080 3.233
H -0.244 0.048 2.260
H -0.314 -2.029 -1.859
N -1.117 -1.553 -1.463
H -0.838 2.464 -1.600
C 0.552 -0.395 1.656
C 1.743 1.962 2.516
H 0.553 0.024 -2.739
H 0.030 -2.234 2.693
H -0.570 1.123 -3.499
C 0.242 -0.129 0.184
C -0.364 0.593 -2.565
C -1.488 -0.410 -2.290
H 1.139 -0.329 -0.407
H -0.919 -3.084 0.769
H 1.472 2.425 1.573
H -1.850 -0.805 -3.239
H 0.869 2.085 -1.642
S 2.126 0.215 2.284
H -1.167 1.312 0.239

Rotational constants (GHz): 1.284, 0.611, 0.445

### CS[C@@H]1CN[C@H]2NCCCN[C@@H]21, C8H17N3S

29
CS[C@@H]1CN[C@H]2NCCCN[C@@H]21 C8H17N3S
H -0.853 0.409 1.150
H -2.924 0.697 -1.864
C 0.645 -1.846 1.586
H 0.618 -2.727 2.227
H 1.701 1.035 -0.824
H 0.056 -0.997 -1.359
H -2.387 -1.203 -0.710
H -1.388 -1.845 1.751
H 1.236 -2.704 -0.259
C -0.246 3.074 0.300
C -0.943 -0.415 0.424
H 0.081 4.108 0.390
N 1.328 0.287 -0.252
N -0.700 -1.703 1.022
H 0.411 2.428 0.877
H -1.268 2.999 0.665
H 3.117 -0.447 0.462
H 2.526 -2.639 0.919
C -2.229 0.812 -1.035
C 2.285 -0.810 -0.144
H 2.698 -1.097 -1.119
H -0.690 0.761 -2.588
C 1.695 -2.070 0.500
H 0.927 -0.990 2.213
N -2.276 -0.361 -0.155
H -2.536 1.692 -0.472
S -0.138 2.673 -1.455
C -0.763 0.979 -1.523
C 0.017 -0.098 -0.725

Rotational constants (GHz): 1.288, 0.643, 0.510

### O=[N+]([O-])c1ccc(CBC2CCC2)cc1, C11H14BNO2

29
O=[N+]([O-])c1ccc(CBC2CCC2)cc1 C11H14BNO2
H -0.544 2.830 -0.005
C -2.071 -0.445 -0.911
O 4.841 -1.655 0.073
H 1.333 0.626 2.316
H -2.631 0.413 -1.291
C -3.061 -1.146 0.882
H 2.658 0.315 -2.436
C 1.250 1.148 -1.025
C 2.350 0.392 -1.405
C -1.774 -0.322 0.647
H 3.304 -0.732 1.650
H -3.940 -1.693 -1.134
C -0.354 2.022 0.707
C 3.067 -0.273 -0.423
H -3.028 -1.906 1.659
H -2.686 1.815 1.110
C 0.864 1.245 0.314
C 1.615 0.560 1.273
H -3.915 -0.493 1.059
O 4.527 -1.108 -1.998
H -0.875 -0.900 0.862
H -2.471 -2.571 -0.667
H -1.212 -0.621 -1.553
N 4.232 -1.072 -0.812
C 2.718 -0.202 0.916
C -3.006 -1.627 -0.581
H -0.190 2.530 1.665
B -1.685 1.194 0.891
H 0.683 1.675 -1.781

Rotational constants (GHz): 1.139, 0.294, 0.274

### CS(=O)(=O)CC(=O)Nc1cccc2cscc12, C11H11NO3S2

28
CS(=O)(=O)CC(=O)Nc1cccc2cscc12 C11H11NO3S2
H -1.269 0.075 0.032
H -2.638 2.337 0.307
C -0.510 1.933 0.130
H -1.586 3.304 1.363
C 2.437 -1.498 -2.491
C -0.476 -2.268 -0.389
H -1.298 -2.004 0.257
C 0.433 -1.444 -1.035
H 1.767 -4.345 -2.138
S -2.186 1.211 2.259
C 1.408 -2.189 -1.784
O 0.359 2.756 -0.082
H -0.474 2.101 3.603
H 1.563 1.696 -1.693
O -2.427 -0.086 1.677
C 1.503 0.621 -1.708
H 0.087 0.705 2.620
C 0.501 -0.011 -1.026
C -1.747 2.318 0.937
H 3.175 -2.054 -3.051
C 1.196 -3.553 -1.686
H 3.246 0.402 -2.961
N -0.508 0.648 -0.305
O -3.213 1.836 3.033
S -0.143 -3.900 -0.707
C -0.718 1.111 3.228
C 2.470 -0.138 -2.437
H -0.951 0.439 4.050

Rotational constants (GHz): 0.679, 0.243, 0.189